Reaction enthalpies from bond strengths (calculated, gas phase, 298.15 K, bond dissociation enthalpies in kJ/mol, machine-learned potential, ±2 kJ/mol)

C#CC1CC(=O)N(C(N)=O)C1 + Cl → C#CC1CN(C(N)=O)C(=O)C1Cl + [H][H]
Broken: C-H in C#CC1CC(=O)N(C(N)=O)C1 402.6, Cl-H in Cl 431.1
Formed: C-Cl in C#CC1CN(C(N)=O)C(=O)C1Cl 320.7, H-H in [H][H] 435.4
ΔH = 833.7 - 756.1 = 77.6 kJ/mol